Isomers of C7H12O3, calculated (isolated molecules, 298.15 K, from a machine-learned potential, ±0.8 kJ/mol):

isomer	relative enthalpy (kJ/mol)
C=C(CO/C=C\OC)OC	0.0
C=C(CO/C=C/OC)OC	0.3